Calculated conformers of N[C@H]1C[C@H]2Cc3c(F)cc(Cl)cc3C[C@H]2C1 (gas phase, atoms numbered as in the SMILES, hydrogens last, ±0.1 kcal/mol):

conformer: shape | relative energy (kcal/mol)
- 1: H17-N1-C2-C3 64° | 0.00
- 2: H17-N1-C2-C3 64° | 0.14
- 3: H17-N1-C2-C3 175° | 2.96
- 4: H17-N1-C2-C3 -63° | 3.16